# Tautomers (computed, gas phase, 298.15 K, ±0.4 kcal/mol)

| tautomer A | tautomer B | ΔH (A to B) (kcal/mol) | ΔG (A to B) (kcal/mol) | B at equilibrium (%) |
| --- | --- | --- | --- | --- |
| CC=C(O)OC(C)C | CCC(=O)OC(C)C | -26.5 | -26.2 | >99 |
| CSC=C(O)OC(C)C | CSCC(=O)OC(C)C | -25.2 | -25.1 | >99 |
| C=C(O)OC(C)CSC | CSCC(C)OC(C)=O | -27.0 | -27.6 | >99 |
| C#CCC=C(O)OC=C | C#CCCC(=O)OC=C | -25.6 | -25.8 | >99 |
| C=COC(O)=CBr | C=COC(=O)CBr | -23.2 | -23.1 | >99 |
| C=COC(O)=CC#N | C=COC(=O)CC#N | -16.2 | -16.2 | >99 |
| C=COC(O)=CC(=C)C | C=COC(=O)CC(=C)C | -23.2 | -23.5 | >99 |
| C=COC(O)=CC1CC1 | C=COC(=O)CC1CC1 | -25.0 | -25.1 | >99 |